Conformers, calculated (gas phase, atoms numbered as in the SMILES, hydrogens last, ±0.1 kcal/mol)

**COc1cncc(/C=N\O)c1**

conformer  shape                                                      ΔE (kcal/mol)
1          C1-O2-C3-C4 -180°; C6-C7-C8-N9 -180°; C8-N9-O10-H18 -180°  0.00
2          C1-O2-C3-C4 0°; C6-C7-C8-N9 -179°; C8-N9-O10-H18 180°      0.59
3          C1-O2-C3-C4 -1°; C6-C7-C8-N9 0°; C8-N9-O10-H18 180°        1.31
4          C1-O2-C3-C4 -180°; C6-C7-C8-N9 0°; C8-N9-O10-H18 -180°     1.32

**O=C(Oc1ccnnc1)n1nnc(O)n1**

conformer  shape                                                                        ΔE (kcal/mol)
1          O1-C2-O3-C4 2°; C2-O3-C4-C5 34°; O1-C2-N10-N11 179°; N12-C13-O14-H19 0°      0.00
2          O1-C2-O3-C4 1°; C2-O3-C4-C5 35°; O1-C2-N10-N11 -1°; N12-C13-O14-H19 1°       0.05
3          O1-C2-O3-C4 2°; C2-O3-C4-C5 40°; O1-C2-N10-N11 -179°; N12-C13-O14-H19 -180°  0.26
4          O1-C2-O3-C4 -1°; C2-O3-C4-C5 135°; O1-C2-N10-N11 -179°; N12-C13-O14-H19 0°   0.46
5          O1-C2-O3-C4 2°; C2-O3-C4-C5 -135°; O1-C2-N10-N11 -1°; N12-C13-O14-H19 0°     0.51

**CC[N@@]1C[C@H]1c1ccc(OC)cc1**

conformer  shape                                                    ΔE (kcal/mol)
1          C1-C2-N3-C4 -160°; C4-C5-C6-C7 -12°; C8-C9-O10-C11 1°    0.00
2          C1-C2-N3-C4 -160°; C4-C5-C6-C7 -11°; C8-C9-O10-C11 179°  0.06
3          C1-C2-N3-C4 88°; C4-C5-C6-C7 150°; C8-C9-O10-C11 180°    0.16
4          C1-C2-N3-C4 89°; C4-C5-C6-C7 151°; C8-C9-O10-C11 -1°     0.25

**O=C(Nc1ccccc1)N[C@@H]1CCCN1**

conformer  shape                                                                                                         ΔE (kcal/mol)
1          O1-C2-N3-C4 0°; C2-N3-C4-C5 -9°; O1-C2-N10-C11 150°; C2-N10-C11-C12 -174°; hydrogen bond N3-H···N15 1.98 Å    0.00
2          O1-C2-N3-C4 3°; C2-N3-C4-C5 3°; O1-C2-N10-C11 -149°; C2-N10-C11-C12 49°; hydrogen bond N3-H···N15 1.99 Å      0.18
3          O1-C2-N3-C4 -2°; C2-N3-C4-C5 176°; O1-C2-N10-C11 152°; C2-N10-C11-C12 -165°; hydrogen bond N3-H···N15 2.06 Å  0.50
4          O1-C2-N3-C4 -3°; C2-N3-C4-C5 -163°; O1-C2-N10-C11 -10°; C2-N10-C11-C12 -177°                                  2.35